Bonds broken and formed (computed, gas phase, 298.15 K, bond dissociation enthalpies in kJ/mol, ±2 kJ/mol)

C=CC(CO)SC#N + ammonia (N) -> C=CC(CN)SC#N + water (O)
Broken: C-O in C=CC(CO)SC#N 394.7, N-H in ammonia (N) 448.6
Formed: C-N in C=CC(CN)SC#N 360.7, O-H in water (O) 496.4
ΔH = 843.3 - 857.1 = -13.8 kJ/mol